Conformers (computed, gas phase, atoms numbered as in the SMILES, hydrogens last, from a machine-learned potential, ±0.4 kJ/mol)

N#Cc1ccc([C@H](CCF)C(=O)O)cc1

conformer: shape | energy above the lowest (kJ/mol)
- 1: C5-C6-C7-C8 -110°; C6-C7-C8-C9 59°; C7-C8-C9-F10 57°; C6-C7-C11-O12 93°; C7-C11-O13-H23 177° | 0.0
- 2: C5-C6-C7-C8 -111°; C6-C7-C8-C9 174°; C7-C8-C9-F10 -60°; C6-C7-C11-O12 96°; C7-C11-O13-H23 177° | 0.4
- 3: C5-C6-C7-C8 63°; C6-C7-C8-C9 62°; C7-C8-C9-F10 59°; C6-C7-C11-O12 -99°; C7-C11-O13-H23 -179° | 6.4
- 4: C5-C6-C7-C8 62°; C6-C7-C8-C9 173°; C7-C8-C9-F10 -179°; C6-C7-C11-O12 93°; C7-C11-O13-H23 177° | 7.2

N#Cc1ccc([C@H](CN)C(=O)O)cc1

- 1: C5-C6-C7-C8 68°; C6-C7-C8-N9 178°; C7-C8-N9-H20 -163°; C6-C7-C10-O11 99°; C7-C10-O12-H22 178° | 0.0
- 2: C5-C6-C7-C8 -77°; C6-C7-C8-N9 -63°; C7-C8-N9-H20 72°; C6-C7-C10-O11 -90°; C7-C10-O12-H22 3°; hydrogen bond O12-H···N9 1.77 Å | 0.3
- 3: C5-C6-C7-C8 -110°; C6-C7-C8-N9 63°; C7-C8-N9-H20 -70°; C6-C7-C10-O11 91°; C7-C10-O12-H22 177° | 3.4
- 4: C5-C6-C7-C8 -107°; C6-C7-C8-N9 170°; C7-C8-N9-H20 165°; C6-C7-C10-O11 -15°; C7-C10-O12-H22 -6°; hydrogen bond O12-H···N9 1.77 Å | 3.6
- 5: C5-C6-C7-C8 -111°; C6-C7-C8-N9 176°; C7-C8-N9-H20 -78°; C6-C7-C10-O11 73°; C7-C10-O12-H22 179° | 4.4

N#Cc1ccc([C@H](Cc2cccs2)C(=O)O)cc1

- 1: C5-C6-C7-C8 74°; C6-C7-C8-C9 58°; C7-C8-C9-C10 -103°; C6-C7-C14-O15 90°; C7-C14-O16-H27 177° | 0.0
- 2: C5-C6-C7-C8 -114°; C6-C7-C8-C9 174°; C7-C8-C9-C10 92°; C6-C7-C14-O15 84°; C7-C14-O16-H27 178° | 1.2
- 3: C5-C6-C7-C8 -105°; C6-C7-C8-C9 58°; C7-C8-C9-C10 80°; C6-C7-C14-O15 89°; C7-C14-O16-H27 177° | 1.3
- 4: C5-C6-C7-C8 -110°; C6-C7-C8-C9 170°; C7-C8-C9-C10 -96°; C6-C7-C14-O15 83°; C7-C14-O16-H27 178° | 3.6
- 5: C5-C6-C7-C8 -91°; C6-C7-C8-C9 -51°; C7-C8-C9-C10 -79°; C6-C7-C14-O15 133°; C7-C14-O16-H27 -177° | 5.7

NC(=O)[C@H](CF)C(=O)O

- 1: H10-N1-C2-O3 170°; N1-C2-C4-C5 -22°; C2-C4-C5-F6 63°; C2-C4-C7-O8 152°; C4-C7-O9-H15 11°; hydrogen bond O9-H···O3 1.66 Å | 0.0
- 2: H10-N1-C2-O3 176°; N1-C2-C4-C5 123°; C2-C4-C5-F6 -73°; C2-C4-C7-O8 8°; C4-C7-O9-H15 -179°; hydrogen bond N1-H···O8 1.94 Å | 5.7
- 3: H10-N1-C2-O3 -162°; N1-C2-C4-C5 1°; C2-C4-C5-F6 -55°; C2-C4-C7-O8 147°; C4-C7-O9-H15 6°; hydrogen bond O9-H···O3 1.76 Å | 6.7
- 4: H10-N1-C2-O3 176°; N1-C2-C4-C5 179°; C2-C4-C5-F6 170°; C2-C4-C7-O8 95°; C4-C7-O9-H15 178° | 11.1
- 5: H10-N1-C2-O3 -9°; N1-C2-C4-C5 -64°; C2-C4-C5-F6 71°; C2-C4-C7-O8 102°; C4-C7-O9-H15 176° | 13.2

NC(=O)[C@H](CS)C(=O)O

- 1: H10-N1-C2-O3 -7°; N1-C2-C4-C5 6°; C2-C4-C5-S6 -64°; C4-C5-S6-H15 -59°; C2-C4-C7-O8 142°; hydrogen bond O9-H···O3 1.77 Å | 0.0
- 2: H10-N1-C2-O3 8°; N1-C2-C4-C5 158°; C2-C4-C5-S6 -70°; C4-C5-S6-H15 74°; C2-C4-C7-O8 -16°; hydrogen bond N1-H···O8 1.94 Å | 0.3
- 3: H10-N1-C2-O3 -5°; N1-C2-C4-C5 -68°; C2-C4-C5-S6 76°; C4-C5-S6-H15 73°; C2-C4-C7-O8 -174°; hydrogen bond O9-H···O3 1.64 Å | 3.9
- 4: H10-N1-C2-O3 -175°; N1-C2-C4-C5 5°; C2-C4-C5-S6 162°; C4-C5-S6-H15 68°; C2-C4-C7-O8 133°; hydrogen bond O9-H···O3 1.80 Å | 8.6

NC(=O)[C@H](Cc1ccc(Cl)cc1)C(=O)O

- 1: H16-N1-C2-O3 -169°; N1-C2-C4-C5 -100°; C2-C4-C5-C6 61°; C4-C5-C6-C7 -101°; C2-C4-C13-O14 -153°; hydrogen bond O15-H···O3 1.73 Å | 0.0
- 2: H16-N1-C2-O3 3°; N1-C2-C4-C5 126°; C2-C4-C5-C6 -70°; C4-C5-C6-C7 -95°; C2-C4-C13-O14 11°; hydrogen bond N1-H···O14 1.93 Å | 0.2
- 3: H16-N1-C2-O3 1°; N1-C2-C4-C5 90°; C2-C4-C5-C6 175°; C4-C5-C6-C7 96°; C2-C4-C13-O14 57°; hydrogen bond N1-H···O14 2.07 Å | 1.5
- 4: H16-N1-C2-O3 175°; N1-C2-C4-C5 180°; C2-C4-C5-C6 169°; C4-C5-C6-C7 -81°; C2-C4-C13-O14 95° | 7.0